Electron affinities of radicals (computed, isolated molecules, 298.15 K, machine-learned potential, ±0.5 kcal/mol):

radical	anion	electron affinity (kcal/mol)
CCCN=C[CH]C(=O)O	CCCN=C[CH-]C(=O)O	57.8
CCCN=CCC([O])=O	CCCN=CCC(=O)[O-]	83.5